**Proton affinity by substituent, computed (isolated molecules, 298.15 K, from a machine-learned potential, ±1.9 kJ/mol)**

substituent,molecule,product,proton affinity (kJ/mol)
fluoro,NCNCF,NC[NH2+]CF,886
bromo,NCNCBr,NC[NH2+]CBr,888
chloro,NCNCCl,NC[NH2+]CCl,890
mercapto,NCNCS,NC[NH2+]CS,926
dimethylamino,CN(C)CNCN,CN(C)C[NH2+]CN,956
ethyl,CCCNCN,CCC[NH2+]CN,962
tert-butyl,CC(C)(C)CNCN,CC(C)(C)C[NH2+]CN,968
benzyl,NCNCCc1ccccc1,NC[NH2+]CCc1ccccc1,974